Computed conformers (isolated molecules, atoms numbered as in the SMILES, hydrogens last, ±0.1 kcal/mol)

COc1c[nH]c(/C=C/c2ccccc2)c1

conformer,shape,ΔE (kcal/mol)
1,C1-O2-C3-C4 -1°; N5-C6-C7-C8 -7°; C7-C8-C9-C10 -14°,0.00
2,C1-O2-C3-C4 0°; N5-C6-C7-C8 176°; C7-C8-C9-C10 -10°,0.62
3,C1-O2-C3-C4 179°; N5-C6-C7-C8 3°; C7-C8-C9-C10 -173°,0.69
4,C1-O2-C3-C4 179°; N5-C6-C7-C8 -7°; C7-C8-C9-C10 -16°,0.74
5,C1-O2-C3-C4 -178°; N5-C6-C7-C8 -172°; C7-C8-C9-C10 14°,1.24

COc1c[nH]c(/C=C\c2ccccc2)c1

conformer,shape,ΔE (kcal/mol)
1,C1-O2-C3-C4 -1°; N5-C6-C7-C8 -10°; C7-C8-C9-C10 -54°,0.00
2,C1-O2-C3-C4 0°; N5-C6-C7-C8 12°; C7-C8-C9-C10 49°,0.04
3,C1-O2-C3-C4 -179°; N5-C6-C7-C8 -11°; C7-C8-C9-C10 -51°,0.69
4,C1-O2-C3-C4 1°; N5-C6-C7-C8 170°; C7-C8-C9-C10 -48°,2.13
5,C1-O2-C3-C4 -179°; N5-C6-C7-C8 -171°; C7-C8-C9-C10 51°,2.36

COC(=O)c1cccc2cncnc12

conformer,shape,ΔE (kcal/mol)
1,C1-O2-C3-O4 -4°; O2-C3-C5-C6 133°,0.00
2,C1-O2-C3-O4 -177°; O2-C3-C5-C6 -114°,5.78

C[Si](C)(C)[C@H]1N[C@H]1[C@](O)(S)c1nnon1

conformer,shape,ΔE (kcal/mol)
1,C1-Si2-C5-N6 8°; N6-C7-C8-O9 29°; C7-C8-O9-H28 -35°; C7-C8-S10-H29 -58°; C7-C8-C11-N12 -163°; hydrogen bond O9-H···N6 2.01 Å,0.00
2,C1-Si2-C5-N6 -122°; N6-C7-C8-O9 37°; C7-C8-O9-H28 -171°; C7-C8-S10-H29 48°; C7-C8-C11-N12 -165°; hydrogen bond N6-H···O9 2.27 Å,1.95
3,C1-Si2-C5-N6 120°; N6-C7-C8-O9 37°; C7-C8-O9-H28 -174°; C7-C8-S10-H29 46°; C7-C8-C11-N12 29°,2.32
4,C1-Si2-C5-N6 121°; N6-C7-C8-O9 37°; C7-C8-O9-H28 -172°; C7-C8-S10-H29 -166°; C7-C8-C11-N12 -171°,2.51